# Conformers, calculated (gas phase, atoms numbered as in the SMILES, hydrogens last, machine-learned potential, ±0.4 kJ/mol)

## CSCO[C@@]1(F)CC[C@@H](C(C)(C)C)N1

conformer	shape	relative energy (kJ/mol)
1	C1-S2-C3-O4 55°; S2-C3-O4-C5 69°; C3-O4-C5-F6 46°; C8-C9-C10-C11 -62°	0.0
2	C1-S2-C3-O4 -70°; S2-C3-O4-C5 163°; C3-O4-C5-F6 66°; C8-C9-C10-C11 -61°	4.3
3	C1-S2-C3-O4 67°; S2-C3-O4-C5 -176°; C3-O4-C5-F6 -59°; C8-C9-C10-C11 55°	6.8
4	C1-S2-C3-O4 61°; S2-C3-O4-C5 89°; C3-O4-C5-F6 57°; C8-C9-C10-C11 59°	8.7

## CSCOC1CCCCC1

conformer	shape	relative energy (kJ/mol)
1	C1-S2-C3-O4 -64°; S2-C3-O4-C5 -75°; C3-O4-C5-C6 -85°; O4 on C5 equatorial	0.0
2	C1-S2-C3-O4 66°; S2-C3-O4-C5 97°; C3-O4-C5-C6 -68°; O4 on C5 equatorial	7.3
3	C1-S2-C3-O4 99°; S2-C3-O4-C5 -62°; C3-O4-C5-C6 -68°; O4 on C5 equatorial	7.9
4	C1-S2-C3-O4 66°; S2-C3-O4-C5 -166°; C3-O4-C5-C6 -70°; O4 on C5 equatorial	8.6
5	C1-S2-C3-O4 67°; S2-C3-O4-C5 169°; C3-O4-C5-C6 71°; O4 on C5 equatorial	10.1

## CSCO[C@@H]1COCCN[C@@H]1NN

conformer	shape	relative energy (kJ/mol)
1	C1-S2-C3-O4 -57°; S2-C3-O4-C5 -57°; C3-O4-C5-C6 -64°; N10-C11-N12-N13 51°; C11-N12-N13-H29 -31°; hydrogen bond N13-H···N10 2.28 Å	0.0
2	C1-S2-C3-O4 64°; S2-C3-O4-C5 70°; C3-O4-C5-C6 -125°; N10-C11-N12-N13 56°; C11-N12-N13-H29 135°	9.6
3	C1-S2-C3-O4 64°; S2-C3-O4-C5 70°; C3-O4-C5-C6 -154°; N10-C11-N12-N13 71°; C11-N12-N13-H29 -40°	20.5
4	C1-S2-C3-O4 -69°; S2-C3-O4-C5 174°; C3-O4-C5-C6 -86°; N10-C11-N12-N13 68°; C11-N12-N13-H29 37°	20.8
5	C1-S2-C3-O4 65°; S2-C3-O4-C5 70°; C3-O4-C5-C6 -128°; N10-C11-N12-N13 -61°; C11-N12-N13-H29 96°; hydrogen bond N13-H···O4 2.07 Å	22.3

## CSCO[C@@H]1COCCN[C@H]1NN

conformer	shape	relative energy (kJ/mol)
1	C1-S2-C3-O4 -62°; S2-C3-O4-C5 -71°; C3-O4-C5-C6 -95°; N10-C11-N12-N13 -51°; C11-N12-N13-H29 -88°; hydrogen bond N13-H···N10 2.29 Å	0.0
2	C1-S2-C3-O4 104°; S2-C3-O4-C5 -72°; C3-O4-C5-C6 -86°; N10-C11-N12-N13 -76°; C11-N12-N13-H29 157°	4.5
3	C1-S2-C3-O4 -67°; S2-C3-O4-C5 -180°; C3-O4-C5-C6 -82°; N10-C11-N12-N13 -72°; C11-N12-N13-H29 158°	5.0
4	C1-S2-C3-O4 66°; S2-C3-O4-C5 -170°; C3-O4-C5-C6 -78°; N10-C11-N12-N13 -72°; C11-N12-N13-H29 158°	7.5
5	C1-S2-C3-O4 -176°; S2-C3-O4-C5 104°; C3-O4-C5-C6 64°; N10-C11-N12-N13 -78°; C11-N12-N13-H29 -82°	8.1